Calculated positions (Å) and forces (kcal/mol/Å, ±0.2), one bond to hydrogen stretched or pressed. Atoms in the order of the SMILES, hydrogens last

molecule                       bond    relaxed length (Å)  length (Å)  force on H, away from its neighbour (kcal/mol/Å)  energy above the relaxed shape (kcal/mol)
O=S(=O)(O)OCCCCBr              C7–H14  1.090               1.416       -105.0                                            23.2
O=C(O)[C@@H](C[C@H]1CO1)C(F)F  C5–H14  1.090               1.002       86.4                                              3.5
CC(=O)CCC(=O)CN(C)C            C4–H16  1.093               1.203       -59.9                                             3.7
C#CC[C@@H](O)C(O)O             O8–H16  0.964               1.061       -79.3                                             4.3
NC/C=N/C(=O)Cc1ccco1           C2–H16  1.093               0.963       143.1                                             8.2
C=C[C@@H](CCO)S/C=C/OC(C)=O    C4–H19  1.092               1.420       -101.6                                            22.6

**O=S(=O)(O)OCCCCBr**

atom  x (Å)   y (Å)   z (Å)   Fx (kcal/mol/Å)  Fy (kcal/mol/Å)  Fz (kcal/mol/Å)
O1    1.040   -1.230  -2.899  0.2              0.1              0.1
S2    0.174   -0.210  -2.449  -0.8             -1.0             0.6
O3    -0.186  0.895   -3.251  0.0              0.8              -0.7
O4    -1.188  -0.828  -1.971  0.4              -1.5             -1.8
O5    0.812   0.283   -1.100  0.9              0.7              0.5
C6    0.169   1.373   -0.385  -6.4             -6.2             -3.2
C7    -0.697  0.865   0.748   -59.7            -47.7            -29.7
C8    0.049   0.143   1.865   -6.0             -4.2             -3.9
C9    0.709   -1.173  1.503   -0.3             -0.8             -1.1
Br10  -0.591  -2.501  0.882   0.8              -0.9             0.5
H11   -1.012  -1.567  -1.360  0.3              0.5              -0.5
H12   0.998   1.973   -0.014  -0.2             0.0              1.4
H13   -0.403  1.964   -1.097  0.2              0.1              0.5
H14   -1.728  0.044   0.229   75.3             61.8             39.2
H15   -1.189  1.741   1.176   -4.7             -3.3             -1.9
H16   -0.639  -0.028  2.693   0.0              0.3              0.1
H17   0.845   0.792   2.246   0.0              1.1              -1.0
H18   1.427   -1.089  0.697   -0.2             0.1              0.4
H19   1.167   -1.637  2.369   0.2              0.0              0.4

**O=C(O)[C@@H](C[C@H]1CO1)C(F)F**

atom  x (Å)   y (Å)   z (Å)   Fx (kcal/mol/Å)  Fy (kcal/mol/Å)  Fz (kcal/mol/Å)
O1    1.527   1.775   -0.237  -0.1             0.5              -0.4
C2    1.614   0.741   0.366   0.1              -0.5             0.3
O3    2.610   0.481   1.237   -0.1             0.1              -0.3
C4    0.651   -0.422  0.265   -0.5             -0.6             1.9
C5    -0.511  -0.120  -0.674  -28.8            -25.8            71.3
C6    -1.429  0.911   -0.082  -0.8             -1.6             1.2
C7    -2.879  0.742   -0.117  0.8              -0.6             -0.1
O8    -2.143  0.475   1.082   -0.6             0.8              0.1
C9    1.417   -1.666  -0.144  -0.6             -0.4             0.5
F10   0.574   -2.728  -0.189  0.3              0.2              0.1
F11   1.924   -1.507  -1.395  0.0              0.2              -0.6
H12   3.185   1.257   1.239   -0.2             -0.2             0.1
H13   0.268   -0.616  1.270   0.4              -0.1             0.1
H14   -0.162  0.202   -1.556  30.4             27.7             -76.0
H15   -1.071  -1.039  -0.838  -0.3             -0.3             1.4
H16   -1.033  1.915   0.000   0.1              0.3              0.1
H17   -3.292  -0.134  -0.600  0.0              0.1              0.1
H18   -3.520  1.611   -0.074  -0.3             0.3              0.2
H19   2.238   -1.908  0.526   0.0              0.0              0.0

**CC(=O)CCC(=O)CN(C)C**

atom  x (Å)   y (Å)   z (Å)   Fx (kcal/mol/Å)  Fy (kcal/mol/Å)  Fz (kcal/mol/Å)
C1    -2.824  3.127   -0.893  0.5              0.5              -0.7
C2    -1.972  1.888   -0.936  0.6              2.3              -2.6
O3    -2.448  0.785   -1.088  0.1              -0.9             0.2
C4    -0.480  2.091   -0.778  18.1             24.2             -43.0
C5    0.248   0.775   -0.596  0.8              1.6              -2.1
C6    -0.164  0.098   0.692   -0.3             0.0              0.1
O7    -0.657  0.715   1.611   0.0              0.3              0.2
C8    0.039   -1.401  0.772   0.4              -0.1             -0.2
N9    1.327   -1.807  0.241   0.2              -0.1             -0.2
C10   1.362   -3.242  0.022   -0.1             0.2              0.0
C11   2.393   -1.412  1.147   -0.2             -0.3             0.0
H12   -2.431  3.887   -1.569  -0.2             -0.6             0.5
H13   -3.850  2.887   -1.153  -0.2             -0.1             0.1
H14   -2.789  3.542   0.115   -0.2             0.2              0.5
H15   -0.313  2.753   0.073   1.0              1.3              -1.9
H16   -0.084  2.672   -1.754  -20.1            -28.6            48.7
H17   1.329   0.928   -0.561  -0.2             -0.1             0.0
H18   0.062   0.096   -1.426  0.0              -0.1             0.1
H19   -0.118  -1.718  1.812   -0.2             0.1              0.1
H20   -0.749  -1.843  0.156   0.1              0.0              0.0
H21   2.331   -3.523  -0.388  -0.1             0.0              0.1
H22   1.203   -3.810  0.952   0.2              -0.1             0.0
H23   0.590   -3.524  -0.691  -0.1             0.0              -0.1
H24   2.372   -0.335  1.305   0.0              0.3              0.1
H25   2.302   -1.901  2.129   0.1              0.0              0.0
H26   3.356   -1.677  0.715   -0.1             0.0              0.0

**C#CC[C@@H](O)C(O)O**

atom  x (Å)   y (Å)   z (Å)   Fx (kcal/mol/Å)  Fy (kcal/mol/Å)  Fz (kcal/mol/Å)
C1    2.306   1.854   0.717   1.5              1.6              -0.5
C2    1.514   0.987   0.986   -1.0             -1.1             0.4
C3    0.556   -0.080  1.261   -0.2             -0.6             0.0
C4    0.123   -0.800  -0.015  -0.2             1.2              0.3
O5    -0.705  -1.911  0.281   -0.7             -0.1             0.2
C6    -0.620  0.109   -0.983  -1.2             -3.9             -0.6
O7    -1.777  0.531   -0.289  -0.2             0.6              0.9
O8    -0.950  -0.571  -2.154  -23.3            -69.5            18.8
H9    3.008   2.620   0.497   -0.5             -0.5             0.1
H10   1.002   -0.816  1.929   0.2              0.1              0.1
H11   -0.324  0.331   1.755   -0.1             0.1              0.0
H12   0.996   -1.197  -0.527  0.3              -0.2             -0.3
H13   -1.530  -1.552  0.627   0.5              -0.1             -0.1
H14   -0.012  0.964   -1.279  -0.1             -0.3             -0.4
H15   -2.341  0.984   -0.920  0.1              -0.3             -0.1
H16   -1.274  -1.537  -1.859  24.8             73.0             -18.9

**NC/C=N/C(=O)Cc1ccco1**

atom  x (Å)   y (Å)   z (Å)   Fx (kcal/mol/Å)  Fy (kcal/mol/Å)  Fz (kcal/mol/Å)
N1    1.467   -2.003  2.056   0.0              -2.1             -0.8
C2    1.857   -0.618  1.907   73.5             -75.2            -85.5
C3    1.709   -0.023  0.537   1.5              -1.0             -1.8
N4    1.246   -0.693  -0.435  0.2              0.1              -0.6
C5    1.165   -0.076  -1.695  0.7              -0.2             -0.6
O6    2.136   0.247   -2.335  -0.8             0.0              0.5
C7    -0.254  0.046   -2.220  -0.1             0.1              0.0
C8    -1.210  0.493   -1.178  -0.6             -0.6             0.0
C9    -2.289  -0.073  -0.584  0.0              0.0              -0.1
C10   -2.748  0.863   0.400   0.7              0.2              -0.7
C11   -1.908  1.923   0.327   -0.3             -0.8             -0.2
O12   -0.962  1.717   -0.630  0.3              0.7              0.2
H13   0.512   -2.116  1.738   0.7              0.0              0.2
H14   2.024   -2.578  1.438   -0.3             -0.6             -0.4
H15   2.900   -0.499  2.211   0.9              -1.3             -1.9
H16   1.348   -0.075  2.518   -76.1            79.9             91.1
H17   2.009   1.022   0.415   -0.2             0.1              -0.2
H18   -0.563  -0.938  -2.575  0.0              0.2              0.1
H19   -0.230  0.726   -3.070  0.0              0.0              -0.1
H20   -2.701  -1.039  -0.815  0.0              0.1              0.1
H21   -3.588  0.761   1.062   -0.3             0.0              0.3
H22   -1.855  2.860   0.847   0.1              0.5              0.2

**C=C[C@@H](CCO)S/C=C/OC(C)=O**

atom  x (Å)   y (Å)   z (Å)   Fx (kcal/mol/Å)  Fy (kcal/mol/Å)  Fz (kcal/mol/Å)
C1    2.225   -1.381  0.088   -0.3             0.3              0.2
C2    2.064   -0.221  0.725   0.2              -1.5             -0.9
C3    0.790   0.212   1.370   6.3              6.7              0.5
C4    0.995   0.720   2.793   53.4             58.0             -1.2
C5    1.498   -0.370  3.716   6.2              7.5              0.3
O6    1.618   0.199   5.012   -0.8             -0.6             -0.8
S7    0.052   1.594   0.427   0.2              0.4              0.0
C8    -0.241  0.813   -1.110  -1.3             -0.1             0.1
C9    -1.467  0.810   -1.631  0.0              0.0              0.2
O10   -1.654  0.308   -2.901  0.1              0.0              0.3
C11   -2.934  0.281   -3.374  0.6              -0.1             -0.4
C12   -2.957  -0.292  -4.755  0.5              0.1              0.0
O13   -3.881  0.667   -2.749  -0.7             0.2              0.5
H14   1.416   -2.097  0.019   -0.1             -0.4             0.0
H15   3.164   -1.642  -0.377  0.0              0.0              0.0
H16   2.881   0.491   0.775   -0.3             0.6              0.4
H17   0.068   -0.607  1.363   -0.4             -0.2             1.4
H18   0.054   1.107   3.186   4.4              5.7              0.1
H19   1.926   1.792   2.791   -67.1            -76.3            0.1
H20   2.461   -0.750  3.365   -0.4             -0.3             0.0
H21   0.788   -1.204  3.723   -1.2             1.0              -0.9
H22   1.952   -0.471  5.608   0.3              -0.9             0.7
H23   0.596   0.400   -1.657  0.5              -0.2             -0.1
H24   -2.350  1.192   -1.141  0.4              -0.1             -0.3
H25   -2.573  -1.310  -4.732  -0.1             0.0              0.0
H26   -3.973  -0.282  -5.131  -0.3             -0.1             -0.1
H27   -2.306  0.291   -5.403  -0.1             -0.1             0.0